Electron affinities of radicals (calculated, isolated molecules, 298.15 K, from a machine-learned potential, ±0.5 kcal/mol):

| radical | anion | electron affinity (kcal/mol) |
| --- | --- | --- |
| [NH]Nc1ccc(B(O)O)[nH]1 | [NH-]Nc1ccc(B(O)O)[nH]1 | 16.0 |
| N[N]c1ccc(B(O)O)[nH]1 | N[N-]c1ccc(B(O)O)[nH]1 | 25.0 |
| CC(C)c1nc(C[O])c[nH]1 | CC(C)c1nc(C[O-])c[nH]1 | 42.2 |
| NC(=O)[CH]OC(=O)c1cccc(S)c1 | NC(=O)[CH-]OC(=O)c1cccc(S)c1 | 43.2 |
| NNC1=CC=C(B(O)O)[N]1 | NNc1ccc(B(O)O)[n-]1 | 49.0 |
| [CH2]C(=O)Oc1coc(C)n1 | [CH2-]C(=O)Oc1coc(C)n1 | 50.0 |
| CC(C)C1=NC(CO)=C[N]1 | CC(C)c1nc(CO)c[n-]1 | 61.5 |
| NC(=O)COC(=O)c1cccc([S])c1 | NC(=O)COC(=O)c1cccc([S-])c1 | 66.4 |
| NNc1ccc(B([O])O)[nH]1 | NNc1ccc(B([O-])O)[nH]1 | 69.4 |
| [NH]C(=O)COC(=O)c1cccc(S)c1 | [NH-]C(=O)COC(=O)c1cccc(S)c1 | 75.2 |